Conformers of NC(=O)N(Oc1ccccc1)C(=O)O, calculated (isolated molecules, atoms numbered as in the SMILES, hydrogens last, ±0.004 eV)

| conformer | shape | energy above the lowest (eV) |
| --- | --- | --- |
| 1 | H15-N1-C2-O3 -6°; N1-C2-N4-O5 -8°; C2-N4-O5-C6 109°; N4-O5-C6-C7 -11°; C2-N4-C12-O13 172°; hydrogen bond O14-H···O3 1.66 Å | 0.000 |
| 2 | H15-N1-C2-O3 9°; N1-C2-N4-O5 175°; C2-N4-O5-C6 85°; N4-O5-C6-C7 -169°; C2-N4-C12-O13 -17°; hydrogen bond N1-H···O13 1.91 Å | 0.143 |
| 3 | H15-N1-C2-O3 174°; N1-C2-N4-O5 177°; C2-N4-O5-C6 89°; N4-O5-C6-C7 0°; C2-N4-C12-O13 -4°; hydrogen bond N1-H···O13 1.91 Å | 0.158 |